# Calculated conformers (gas phase, atoms numbered as in the SMILES, hydrogens last, from a machine-learned potential, ±0.4 kJ/mol)

## CO/C=C/C=C/C(C)C

conformer: shape | energy above the lowest (kJ/mol)
1: C1-O2-C3-C4 0°; C3-C4-C5-C6 -180°; C5-C6-C7-C8 -118° | 0.00
2: C1-O2-C3-C4 0°; C3-C4-C5-C6 -180°; C5-C6-C7-C8 1° | 1.29
3: C1-O2-C3-C4 169°; C3-C4-C5-C6 179°; C5-C6-C7-C8 -119° | 8.44
4: C1-O2-C3-C4 168°; C3-C4-C5-C6 -180°; C5-C6-C7-C8 121° | 9.73
5: C1-O2-C3-C4 -2°; C3-C4-C5-C6 -39°; C5-C6-C7-C8 -119° | 11.92

## CO/C=C/C=C\C(C)C

1: C1-O2-C3-C4 0°; C3-C4-C5-C6 180°; C5-C6-C7-C8 119° | 0.00
2: C1-O2-C3-C4 170°; C3-C4-C5-C6 179°; C5-C6-C7-C8 121° | 8.39
3: C1-O2-C3-C4 0°; C3-C4-C5-C6 180°; C5-C6-C7-C8 -63° | 11.68
4: C1-O2-C3-C4 -1°; C3-C4-C5-C6 -43°; C5-C6-C7-C8 109° | 12.70
5: C1-O2-C3-C4 170°; C3-C4-C5-C6 179°; C5-C6-C7-C8 -62° | 20.36

## CO/C=C\C=C/C(C)C

1: C1-O2-C3-C4 -173°; C3-C4-C5-C6 -179°; C5-C6-C7-C8 122° | 0.00
2: C1-O2-C3-C4 164°; C3-C4-C5-C6 -50°; C5-C6-C7-C8 117° | 11.88
3: C1-O2-C3-C4 1°; C3-C4-C5-C6 180°; C5-C6-C7-C8 119° | 12.64

## CO/C=C\C=C\C(C)C

1: C1-O2-C3-C4 -168°; C3-C4-C5-C6 179°; C5-C6-C7-C8 117° | 0.00
2: C1-O2-C3-C4 172°; C3-C4-C5-C6 179°; C5-C6-C7-C8 2° | 1.03
3: C1-O2-C3-C4 175°; C3-C4-C5-C6 2°; C5-C6-C7-C8 -120° | 8.13
4: C1-O2-C3-C4 0°; C3-C4-C5-C6 180°; C5-C6-C7-C8 119° | 11.42
5: C1-O2-C3-C4 -1°; C3-C4-C5-C6 179°; C5-C6-C7-C8 -4° | 12.41

## CO/C=C/C=C/C1CCC1

1: C1-O2-C3-C4 0°; C3-C4-C5-C6 180°; C5-C6-C7-C8 127° | 0.00
2: C1-O2-C3-C4 0°; C3-C4-C5-C6 180°; C5-C6-C7-C8 -131° | 4.86
3: C1-O2-C3-C4 0°; C3-C4-C5-C6 -179°; C5-C6-C7-C8 53° | 8.17
4: C1-O2-C3-C4 0°; C3-C4-C5-C6 179°; C5-C6-C7-C8 52° | 15.91
5: C1-O2-C3-C4 -171°; C3-C4-C5-C6 180°; C5-C6-C7-C8 54° | 16.53

## CO/C=C/C=C\C1CCC1

1: C1-O2-C3-C4 0°; C3-C4-C5-C6 180°; C5-C6-C7-C8 -129° | 0.00
2: C1-O2-C3-C4 -178°; C3-C4-C5-C6 -180°; C5-C6-C7-C8 128° | 8.31
3: C1-O2-C3-C4 0°; C3-C4-C5-C6 180°; C5-C6-C7-C8 54° | 10.28
4: C1-O2-C3-C4 1°; C3-C4-C5-C6 180°; C5-C6-C7-C8 171° | 10.66
5: C1-O2-C3-C4 -171°; C3-C4-C5-C6 -179°; C5-C6-C7-C8 177° | 15.84